**Bond strengths of CSC(C#N)(ONC1([Si](C)(C)C)CCOS1)n1cnnc1C (computed, gas phase, 298.15 K, some bonds left out, ±0.7 kcal/mol)**

{"bond": "C-S", "radicals_formed": "[CH3] (methyl radical) + Cc1nncn1C([S])(C#N)ONC1([Si](C)(C)C)CCOS1", "bond_dissociation_enthalpy_kcal_per_mol": 80.1}
{"bond": "C-S", "radicals_formed": "C[S] + Cc1nncn1[C](C#N)ONC1([Si](C)(C)C)CCOS1", "bond_dissociation_enthalpy_kcal_per_mol": 61.7}
{"bond": "C-C", "radicals_formed": "CS[C](ONC1([Si](C)(C)C)CCOS1)n1cnnc1C + [C]#N", "bond_dissociation_enthalpy_kcal_per_mol": 105.3}
{"bond": "C-O", "radicals_formed": "CS[C](C#N)n1cnnc1C + C[Si](C)(C)C1(N[O])CCOS1", "bond_dissociation_enthalpy_kcal_per_mol": 41.0}
{"bond": "N-O", "radicals_formed": "CSC([O])(C#N)n1cnnc1C + C[Si](C)(C)C1([NH])CCOS1", "bond_dissociation_enthalpy_kcal_per_mol": 49.5}
{"bond": "C-N", "radicals_formed": "CSC(C#N)(O[NH])n1cnnc1C + C[Si](C)(C)[C]1CCOS1", "bond_dissociation_enthalpy_kcal_per_mol": 63.3}
{"bond": "C-Si", "radicals_formed": "CSC(C#N)(ONC1([Si](C)C)CCOS1)n1cnnc1C + [CH3] (methyl radical)", "bond_dissociation_enthalpy_kcal_per_mol": 93.7}
{"bond": "C-C", "radicals_formed": "CSC(C#N)(ONC1([Si](C)(C)C)CCOS1)n1[c]nnc1 + [CH3] (methyl radical)", "bond_dissociation_enthalpy_kcal_per_mol": 113.1}
{"bond": "C-H", "radicals_formed": "[CH2]SC(C#N)(ONC1([Si](C)(C)C)CCOS1)n1cnnc1C + [H] (hydrogen atom)", "bond_dissociation_enthalpy_kcal_per_mol": 97.0}
{"bond": "N-H", "radicals_formed": "CSC(C#N)(O[N]C1([Si](C)(C)C)CCOS1)n1cnnc1C + [H] (hydrogen atom)", "bond_dissociation_enthalpy_kcal_per_mol": 84.2}
{"bond": "C-H", "radicals_formed": "[CH2][Si](C)(C)C1(NOC(C#N)(SC)n2cnnc2C)CCOS1 + [H] (hydrogen atom)", "bond_dissociation_enthalpy_kcal_per_mol": 101.1}
{"bond": "C-H", "radicals_formed": "CSC(C#N)(ONC1([Si](C)(C)C)[CH]COS1)n1cnnc1C + [H] (hydrogen atom)", "bond_dissociation_enthalpy_kcal_per_mol": 97.0}
{"bond": "C-H", "radicals_formed": "CSC(C#N)(ONC1([Si](C)(C)C)C[CH]OS1)n1cnnc1C + [H] (hydrogen atom)", "bond_dissociation_enthalpy_kcal_per_mol": 95.3}
{"bond": "C-H", "radicals_formed": "CSC(C#N)(ONC1([Si](C)(C)C)CCOS1)n1[c]nnc1C + [H] (hydrogen atom)", "bond_dissociation_enthalpy_kcal_per_mol": 117.9}
{"bond": "C-H", "radicals_formed": "[CH2]c1nncn1C(C#N)(ONC1([Si](C)(C)C)CCOS1)SC + [H] (hydrogen atom)", "bond_dissociation_enthalpy_kcal_per_mol": 93.7}